# Computed vibrations of C=C(/C=C/CCl)CF, C6H8ClF (gas phase, harmonic)

Vibrational wavenumbers, cm⁻¹: 54, 72, 119, 153, 190, 288, 312, 354, 464, 503, 607, 703, 746, 838, 872, 929, 932, 990, 1009, 1053, 1098, 1111, 1183, 1280, 1285, 1315, 1334, 1335, 1440, 1451, 1492, 1510, 1666, 1705, 3045, 3089, 3092, 3150, 3152, 3162, 3176, 3263
Zero-point energy: 3.442 eV
Entropy at 298.15 K (vibrations below 60 cm^-1 counted as 60): 395.9 J/(mol K)
Rotational constants (GHz): 4.154, 0.587, 0.540